Interaction energies of CS(C)(=O)=O (dimethyl sulfone) and CC(C)(C)C (neopentane), S···H, calculated (gas phase, molecules kept rigid in the shapes that they have in contact, zero with the same shapes far apart, from a machine-learned potential, ±0.1 kcal/mol)

distance (Å): energy (kcal/mol)
2.83: -1.5
3.03: -2.6
3.23: -2.8
3.43: -2.7
3.63: -2.4
3.93: -1.8
4.23: -1.3
4.73: -0.8
5.23: -0.5
6.23: -0.2
7.23: -0.1
9.23: 0.0